# Tautomeric equilibria, calculated (isolated molecules, 298.15 K, ±1.5 kJ/mol)

tautomer A: tautomer B | ΔH (A to B) (kJ/mol) | ΔG (A to B) (kJ/mol)
OCNC(O)=CBr: O=C(CBr)NCO | -100 | -100
OCN=C(O)CBr: O=C(CBr)NCO | -61 | -62
O=[N+]([O-])CN=C(O)CBr: O=C(CBr)NC[N+](=O)[O-] | -63 | -65
O=[N+]([O-])CNC(O)=CBr: O=C(CBr)NC[N+](=O)[O-] | -92 | -93
[O-][N+](O)=CN=C(O)CBr: O=C(CBr)NC[N+](=O)[O-] | -79 | -83
[O-][N+](O)=CNC(O)=CBr: O=C(CBr)NC[N+](=O)[O-] | -135 | -133
OC(=CBr)NC[SiH3]: O=C(CBr)NC[SiH3] | -95 | -97
OC(CBr)=NC[SiH3]: O=C(CBr)NC[SiH3] | -55 | -57